Calculated enthalpies of homolysis (isolated molecules, 298.15 K, some bonds left out, ±2 kJ/mol):

C#CNC(N)=O:

bond	radicals formed	enthalpy of homolysis (kJ/mol)
C-N	[C]#C + [NH]C(N)=O	520.3
C-N	C#C[NH] + N[C]=O	329.1
C-N	C#CN[C]=O + [NH2]	428.4
C-H	[C]#CNC(N)=O + [H]	502.3
N-H	C#C[N]C(N)=O + [H]	387.8
N-H	C#CNC([NH])=O + [H]	469.5

CN(C)CC#CCC(=O)O:

bond	radicals formed	enthalpy of homolysis (kJ/mol)
C-N	[CH3] + C[N]CC#CCC(=O)O	336.1
C-N	C[N]C + [CH2]C#CCC(=O)O	287.1
C-C	[CH2]N(C)C + [C]#CCC(=O)O	490.3
C-C	[C]#CCN(C)C + [CH2]C(=O)O	493.8
C-C	[CH2]C#CCN(C)C + O=[C]O	332.6
C-O	CN(C)CC#CC[C]=O + [OH]	456.0
C-H	[CH2]N(C)CC#CCC(=O)O + [H]	391.1
C-H	CN(C)[CH]C#CCC(=O)O + [H]	340.3
C-H	CN(C)CC#C[CH]C(=O)O + [H]	352.7
O-H	CN(C)CC#CCC([O])=O + [H]	457.6

C1CCC23CCCCC2COCC3C1:

bond	radicals formed	enthalpy of homolysis (kJ/mol)
C-H	[CH]1CCC23CCCCC2COCC3C1 + [H]	410.0
C-H	[CH]1CCC2COCC3CCCCC23C1 + [H]	410.7
C-H	[CH]1CCCC2COCC3CCCCC123 + [H]	405.9
C-H	[CH]1CCCC23CCCCC2COCC13 + [H]	409.2
C-H	C1CCC23CCCCC2COC[C]3C1 + [H]	404.0
C-H	[CH]1OCC2CCCCC23CCCCC13 + [H]	395.7

CS(=O)(=O)c1ncccc1O:

bond	radicals formed	enthalpy of homolysis (kJ/mol)
C-S	[CH3] + O=[S](=O)c1ncccc1O	309.7
C-S	C[S](=O)=O + Oc1[c]nccc1	334.4
C-O	CS(=O)(=O)c1[c]cccn1 + [OH]	496.4
C-H	[CH2]S(=O)(=O)c1ncccc1O + [H]	438.8
C-H	CS(=O)(=O)c1n[c]ccc1O + [H]	457.6
C-H	CS(=O)(=O)c1nc[c]cc1O + [H]	474.1
C-H	CS(=O)(=O)c1ncc[c]c1O + [H]	479.7
O-H	CS(=O)(=O)c1ncccc1[O] + [H]	413.8

CN(C)N1CCOC(Cl)C1:

bond	radicals formed	enthalpy of homolysis (kJ/mol)
C-N	[CH3] + C[N]N1CCOC(Cl)C1	270.0
N-N	C[N]C + ClC1C[N]CCO1	243.2
C-Cl	CN(C)N1C[CH]OCC1 + [Cl]	355.0
C-H	[CH2]N(C)N1CCOC(Cl)C1 + [H]	390.2
C-H	CN(C)N1[CH]COC(Cl)C1 + [H]	397.3
C-H	CN(C)N1C[CH]OC(Cl)C1 + [H]	429.6
C-H	CN(C)N1CCO[C](Cl)C1 + [H]	405.5

C=C(C)COC(=O)O:

bond	radicals formed	enthalpy of homolysis (kJ/mol)
C-C	C=[C]COC(=O)O + [CH3]	425.5
C-C	C=[C]C + [CH2]OC(=O)O	411.8
C-O	[CH2]C(=C)C + [O]C(=O)O	319.1
C-O	C=C(C)C[O] + O=[C]O	425.1
C-O	C=C(C)CO[C]=O + [OH]	466.5
C-H	[CH]=C(C)COC(=O)O + [H]	471.3
C-H	[CH2]C(=C)COC(=O)O + [H]	373.8
C-H	C=C(C)[CH]OC(=O)O + [H]	358.0
O-H	C=C(C)COC([O])=O + [H]	460.5